**Isomers of C15H16BrF2N3O2S, computed (gas phase, 298.15 K, ±0.3 kcal/mol)**

isomer: enthalpy above the lowest of these (kcal/mol)
- CC[C@@](O)(/C(=N\O)c1nc(Br)sc1C(F)F)N(C)c1ccccc1: 0.0
- CC[C@@](O)(/C(=N/O)c1nc(Br)sc1C(F)F)N(C)c1ccccc1: 0.3